**Computed reaction enthalpies from bond strengths (gas phase, 298.15 K, bond dissociation enthalpies in kJ/mol, from a machine-learned potential, ±2 kJ/mol)**

CS(=O)(=O)c1ccc(S)o1 + methane, C → dimethyl sulfone, CS(C)(=O)=O + 2-mercaptofuran, Sc1ccco1
Broken: S-C in CS(=O)(=O)c1ccc(S)o1 359, C-H in methane, C 438
Formed: S-C in dimethyl sulfone, CS(C)(=O)=O 302, C-H in 2-mercaptofuran, Sc1ccco1 500
ΔH = 797 - 802 = -5 kJ/mol

O=C(O)NF + methane, C → COC(=O)NF + hydrogen, [H][H]
Broken: O-H in O=C(O)NF 468, C-H in methane, C 438
Formed: O-C in COC(=O)NF 377, H-H in hydrogen, [H][H] 435
ΔH = 906 - 812 = 94 kJ/mol